Proton affinities (computed, isolated molecules, 298.15 K, ±1.8 kJ/mol)

**NCCSCC=O**

ion formed: atom | proton affinity (kJ/mol)
[NH3+]CCSCC=O: N | 959
NCC[SH+]CC=O: S | 857

**NCCSCCl**

[NH3+]CCSCCl: N | 928

**NCCSCF**

[NH3+]CCSCF: N | 931

**NCCSCO**

[NH3+]CCSCO: N | 936
NCC[SH+]CO: S | 852

**NCCSCS**

[NH3+]CCSCS: N | 936
NCCSC[SH2+]: S | 798

**NCCSCc1ccccc1**

[NH3+]CCSCc1ccccc1: N | 963
NCC[SH+]Cc1ccccc1: S | 883